Conformers (calculated, isolated molecules, atoms numbered as in the SMILES, hydrogens last, ±0.4 kJ/mol)

**C1CCC[C@@H]2CCSCC[C@@H]2CC1**

| conformer | shape | relative energy (kJ/mol) |
| --- | --- | --- |
| 1 | differs in other angles | 0.00 |
| 2 | differs in other angles | 4.40 |
| 3 | differs in other angles | 5.15 |
| 4 | differs in other angles | 9.57 |
| 5 | differs in other angles | 13.01 |

**C1CCC[C@H]2CNC[C@@H]2CC1**

| conformer | shape | relative energy (kJ/mol) |
| --- | --- | --- |
| 1 | differs in other angles | 0.00 |
| 2 | differs in other angles | 5.58 |
| 3 | differs in other angles | 9.03 |
| 4 | differs in other angles | 11.49 |
| 5 | differs in other angles | 16.67 |

**C1CCC[C@H]2CNCC[C@H]2CC1**

| conformer | shape | relative energy (kJ/mol) |
| --- | --- | --- |
| 1 | C4 on C5 axial; C11 on C10 equatorial | 0.00 |
| 2 | differs in other angles | 14.83 |
| 3 | differs in other angles | 18.80 |
| 4 | differs in other angles | 19.47 |
| 5 | differs in other angles | 21.07 |

**C1CCC[C@H]2CNCCC[C@H]2CC1**

| conformer | shape | relative energy (kJ/mol) |
| --- | --- | --- |
| 1 | differs in other angles | 0.00 |
| 2 | differs in other angles | 0.34 |
| 3 | differs in other angles | 0.83 |
| 4 | differs in other angles | 2.74 |
| 5 | differs in other angles | 8.20 |

**C1CCC[C@H]2CNCCC[C@@H]2CC1**

| conformer | shape | relative energy (kJ/mol) |
| --- | --- | --- |
| 1 | differs in other angles | 0.00 |
| 2 | differs in other angles | 0.30 |
| 3 | differs in other angles | 4.65 |
| 4 | differs in other angles | 9.64 |

**C1CCC[C@H]2CNCCCC[C@H]2CC1**

| conformer | shape | relative energy (kJ/mol) |
| --- | --- | --- |
| 1 | differs in other angles | 0.00 |
| 2 | differs in other angles | 8.14 |
| 3 | differs in other angles | 13.30 |
| 4 | differs in other angles | 27.08 |